# Electron affinities of radicals, computed (gas phase, 298.15 K, ±2 kJ/mol)

| radical | anion | electron affinity (kJ/mol) |
| --- | --- | --- |
| [CH2]C(=O)NC1C2C(C)C12 | [CH2-]C(=O)NC1C2C(C)C12 | 153 |
| CC(=O)[N]C1C2C(C)C12 | CC(=O)[N-]C1C2C(C)C12 | 255 |
| CC1C2[C](C=O)C12 | CC1C2[C-](C=O)C12 | 130 |